**Conformers (calculated, isolated molecules, atoms numbered as in the SMILES, hydrogens last, machine-learned potential, ±0.1 kcal/mol)**

CC(=O)C/C=C\[C@H](O)c1ccco1

conformer	shape	ΔE (kcal/mol)
1	C1-C2-C4-C5 153°; C2-C4-C5-C6 73°; C5-C6-C7-O8 -104°; C6-C7-O8-H22 61°; C6-C7-C9-C10 114°; hydrogen bond O8-H···O3 2.02 Å	0.00
2	C1-C2-C4-C5 154°; C2-C4-C5-C6 74°; C5-C6-C7-O8 -103°; C6-C7-O8-H22 58°; C6-C7-C9-C10 -127°; hydrogen bond O8-H···O3 2.03 Å	0.80
3	C1-C2-C4-C5 -110°; C2-C4-C5-C6 -86°; C5-C6-C7-O8 10°; C6-C7-O8-H22 52°; C6-C7-C9-C10 119°; hydrogen bond O8-H···O3 1.86 Å	1.02
4	C1-C2-C4-C5 -127°; C2-C4-C5-C6 -89°; C5-C6-C7-O8 20°; C6-C7-O8-H22 45°; C6-C7-C9-C10 119°; hydrogen bond O8-H···O3 1.88 Å	1.16
5	C1-C2-C4-C5 -74°; C2-C4-C5-C6 -77°; C5-C6-C7-O8 -122°; C6-C7-O8-H22 -77°; C6-C7-C9-C10 -110°	1.86

CC(=O)N[C@H](O)/C=C/C(N)=O

conformer	shape	ΔE (kcal/mol)
1	C1-C2-N4-C5 175°; C2-N4-C5-O6 -60°; N4-C5-O6-H17 64°; N4-C5-C7-C8 124°; C7-C8-C9-N10 -179°; hydrogen bond O6-H···O3 2.17 Å	0.00
2	C1-C2-N4-C5 176°; C2-N4-C5-O6 -60°; N4-C5-O6-H17 62°; N4-C5-C7-C8 -114°; C7-C8-C9-N10 174°; hydrogen bond O6-H···O3 2.15 Å	2.01
3	C1-C2-N4-C5 173°; C2-N4-C5-O6 -61°; N4-C5-O6-H17 65°; N4-C5-C7-C8 118°; C7-C8-C9-N10 -29°; hydrogen bond O6-H···O3 2.22 Å	2.30
4	C1-C2-N4-C5 -179°; C2-N4-C5-O6 51°; N4-C5-O6-H17 -55°; N4-C5-C7-C8 132°; C7-C8-C9-N10 176°; hydrogen bond O6-H···O3 1.99 Å	2.52
5	C1-C2-N4-C5 -180°; C2-N4-C5-O6 52°; N4-C5-O6-H17 -57°; N4-C5-C7-C8 -122°; C7-C8-C9-N10 176°; hydrogen bond O6-H···O3 2.02 Å	3.42

CC(=O)N[C@H](O)/C=C\C(N)=O

conformer	shape	ΔE (kcal/mol)
1	C1-C2-N4-C5 174°; C2-N4-C5-O6 54°; N4-C5-O6-H17 -52°; N4-C5-C7-C8 -75°; C7-C8-C9-N10 -168°; hydrogen bond N4-H···O11 2.25 Å; hydrogen bond O6-H···O3 1.96 Å	0.00
2	C1-C2-N4-C5 -169°; C2-N4-C5-O6 -55°; N4-C5-O6-H17 54°; N4-C5-C7-C8 -73°; C7-C8-C9-N10 -158°; hydrogen bond N4-H···O11 2.17 Å; hydrogen bond O6-H···O3 1.90 Å	1.37
3	C1-C2-N4-C5 -166°; C2-N4-C5-O6 -56°; N4-C5-O6-H17 54°; N4-C5-C7-C8 -72°; C7-C8-C9-N10 -160°; hydrogen bond N4-H···O11 2.19 Å; hydrogen bond O6-H···O3 1.90 Å	1.37
4	C1-C2-N4-C5 172°; C2-N4-C5-O6 -171°; N4-C5-O6-H17 170°; N4-C5-C7-C8 -175°; C7-C8-C9-N10 163°; hydrogen bond O6-H···O11 1.86 Å	1.69
5	C1-C2-N4-C5 -177°; C2-N4-C5-O6 53°; N4-C5-O6-H17 -61°; N4-C5-C7-C8 -156°; C7-C8-C9-N10 -31°; hydrogen bond O6-H···O3 2.06 Å; hydrogen bond N10-H···O6 2.04 Å	2.08

CC(=O)N[C@H](O)/C=C/C1CC1

conformer	shape	ΔE (kcal/mol)
1	C1-C2-N4-C5 -179°; C2-N4-C5-O6 -60°; N4-C5-O6-H17 60°; N4-C5-C7-C8 -109°; C7-C8-C9-C10 145°; hydrogen bond O6-H···O3 2.11 Å	0.00
2	C1-C2-N4-C5 175°; C2-N4-C5-O6 -60°; N4-C5-O6-H17 64°; N4-C5-C7-C8 123°; C7-C8-C9-C10 -19°; hydrogen bond O6-H···O3 2.19 Å	0.69
3	C1-C2-N4-C5 179°; C2-N4-C5-O6 -59°; N4-C5-O6-H17 61°; N4-C5-C7-C8 -109°; C7-C8-C9-C10 16°; hydrogen bond O6-H···O3 2.10 Å	1.15
4	C1-C2-N4-C5 174°; C2-N4-C5-O6 -62°; N4-C5-O6-H17 65°; N4-C5-C7-C8 -26°; C7-C8-C9-C10 -90°; hydrogen bond O6-H···O3 2.24 Å	1.51
5	C1-C2-N4-C5 -178°; C2-N4-C5-O6 53°; N4-C5-O6-H17 -59°; N4-C5-C7-C8 -123°; C7-C8-C9-C10 16°; hydrogen bond O6-H···O3 2.05 Å	2.60